## Computed heats of reaction (gas phase, 298.15 K, ±4 kJ/mol)

| reaction | type | reaction enthalpy (kJ/mol) |
| --- | --- | --- |
| CN(C)C(CC(C)(C)C)C(=O)NCC(F)(F)F + ClCl (chlorine) → CN(C)C(C(=O)NCC(F)(F)F)C(Cl)C(C)(C)C + Cl (hydrogen chloride) | chlorination of a saturated carbon | -117.9 |
| CN(C)C(CC(C)(C)C)C(=O)NCC(F)(F)F + C (methane) → CC(CC(C)(C)C)N(C)C + O=CNCC(F)(F)F | exchange of groups with methane | 51.3 |
| CN(C)C(CC(C)(C)C)C(=O)NCC(F)(F)F + ClCl (chlorine) → CN(C)C(Cl)(CC(C)(C)C)C(=O)NCC(F)(F)F + Cl (hydrogen chloride) | chlorination of a saturated carbon | -121.8 |
| CN(C)C(CC(C)(C)C)C(=O)NCC(F)(F)F + C (methane) → CCNC(=O)C(CC(C)(C)C)N(C)C + FC(F)F (fluoroform) | exchange of groups with methane | 36.8 |
| CN(C)C(CCN)C(=O)NCC(F)(F)F + C (methane) → CCCN + CN(C)CC(=O)NCC(F)(F)F | exchange of groups with methane | 19.5 |
| CN(C)C(CCN)C(=O)NCC(F)(F)F + ClCl (chlorine) → CN(C)C(Cl)(CCN)C(=O)NCC(F)(F)F + Cl (hydrogen chloride) | chlorination of a saturated carbon | -127.7 |
| CN(C)C(CCN)C(=O)NCC(F)(F)F + O (water) → CN(C)C(CCN)C(=O)O + NCC(F)(F)F | hydrolysis of the C(=O)-N bond | 30.2 |
| CN(C)C(CCN)C(=O)NCC(F)(F)F + C (methane) → CCC(C(=O)NCC(F)(F)F)N(C)C + CN (methylamine) | exchange of groups with methane | 24.3 |